Computed bond strengths of CCCC(=O)C=CO (gas phase, 298.15 K, some bonds left out, machine-learned potential, ±0.02 eV):

bond	radicals formed	bond dissociation enthalpy (eV)
C-C	methyl radical, [CH3] + [CH2]CC(=O)C=CO	3.878
C-C	ethyl radical, [CH2]C + [CH2]C(=O)C=CO	3.600
C-C	[CH2]CC + O=[C]C=CO	3.825
C-C	CCC[C]=O + [CH]=CO	4.653
C-O	[CH]=CC(=O)CCC + hydroxyl radical, [OH]	5.174
C-H	[CH2]CCC(=O)C=CO + hydrogen atom, [H]	4.397
C-H	C[CH]CC(=O)C=CO + hydrogen atom, [H]	4.283
C-H	CC[CH]C(=O)C=CO + hydrogen atom, [H]	3.954
C-H	CCCC(=O)[C]=CO + hydrogen atom, [H]	5.033
O-H	CCCC(=O)C=C[O] + hydrogen atom, [H]	4.088